**Conformers (computed, isolated molecules, atoms numbered as in the SMILES, hydrogens last, from a machine-learned potential, ±0.1 kcal/mol)**

**C[C@](CNC(=O)Nc1nnno1)(C[N+](=O)[O-])[C@H]1COCSC1**

conformer: shape | relative energy (kcal/mol)
1: C1-C2-C3-N4 -177°; C2-C3-N4-C5 -107°; C3-N4-C5-O6 0°; N4-C5-N7-C8 -5°; C5-N7-C8-N9 3°; C2 on C17 equatorial; hydrogen bond N4-H···N9 2.00 Å | 0.00
2: C1-C2-C3-N4 -173°; C2-C3-N4-C5 -119°; C3-N4-C5-O6 2°; N4-C5-N7-C8 -7°; C5-N7-C8-N9 4°; hydrogen bond N4-H···N9 2.01 Å | 4.26
3: C1-C2-C3-N4 64°; C2-C3-N4-C5 -102°; C3-N4-C5-O6 2°; N4-C5-N7-C8 2°; C5-N7-C8-N9 179°; C2 on C17 equatorial | 5.26
4: C1-C2-C3-N4 -172°; C2-C3-N4-C5 -103°; C3-N4-C5-O6 8°; N4-C5-N7-C8 -176°; C5-N7-C8-N9 -166°; C2 on C17 axial; hydrogen bond N4-H···O16 2.20 Å | 5.78
5: C1-C2-C3-N4 44°; C2-C3-N4-C5 -98°; C3-N4-C5-O6 4°; N4-C5-N7-C8 0°; C5-N7-C8-N9 0°; hydrogen bond N4-H···N9 1.96 Å | 6.92

**C[C@](CNC(=O)Nc1nnno1)(C[N+](=O)[O-])[C@@H]1COCSC1**

1: C1-C2-C3-N4 -176°; C2-C3-N4-C5 -108°; C3-N4-C5-O6 1°; N4-C5-N7-C8 -6°; C5-N7-C8-N9 -177°; C2 on C17 equatorial; hydrogen bond N4-H···O15 2.25 Å | 0.00
2: C1-C2-C3-N4 45°; C2-C3-N4-C5 -103°; C3-N4-C5-O6 -1°; N4-C5-N7-C8 -4°; C5-N7-C8-N9 1°; C2 on C17 equatorial; hydrogen bond N4-H···N9 1.96 Å | 1.83
3: C1-C2-C3-N4 178°; C2-C3-N4-C5 86°; C3-N4-C5-O6 -1°; N4-C5-N7-C8 -1°; C5-N7-C8-N9 -2°; C2 on C17 axial; hydrogen bond N4-H···N9 2.05 Å; hydrogen bond N4-H···O19 2.24 Å | 1.96
4: C1-C2-C3-N4 -170°; C2-C3-N4-C5 -102°; C3-N4-C5-O6 7°; N4-C5-N7-C8 -178°; C5-N7-C8-N9 -177°; C2 on C17 axial; hydrogen bond N4-H···O15 2.25 Å | 3.26
5: C1-C2-C3-N4 58°; C2-C3-N4-C5 -102°; C3-N4-C5-O6 2°; N4-C5-N7-C8 -10°; C5-N7-C8-N9 -176° | 4.44